Geometry, calculated (isolated molecules, Å, at the energy minimum)

NNc1c(C(=O)O)[nH]c(F)c1S(N)(=O)=O, C5H7FN4O4S

Rotational constants (GHz): 0.939, 0.397, 0.297

22
NNc1c(C(=O)O)[nH]c(F)c1S(N)(=O)=O
H -3.11 -0.03 -0.05
N -1.33 0.88 -0.32
H -3.11 1.60 0.14
O -0.21 0.18 -2.80
C 0.77 -0.42 -0.55
C 1.60 -1.07 0.34
C -0.33 0.09 0.22
N 2.17 0.83 -2.46
N 1.09 -1.01 1.56
N -2.59 0.76 0.32
H 1.80 1.70 -2.79
C -0.73 -0.12 2.86
O -1.90 0.49 2.93
H 2.93 0.48 -3.03
H -2.24 0.64 2.01
H -1.37 0.76 -1.32
H 1.47 -1.37 2.42
C -0.11 -0.30 1.54
O -0.15 -0.53 3.84
F 2.73 -1.69 0.11
O 1.59 -1.54 -2.71
S 1.02 -0.32 -2.26

CC(C)C[C@H](CN)c1ccccc1, C12H19N

Rotational constants (GHz): 0.945, 0.582, 0.459

32
CC(C)C[C@H](CN)c1ccccc1
H 0.13 2.76 2.88
H 1.84 -0.44 0.19
H 3.28 0.68 -1.50
C 1.44 -2.20 -0.95
H -0.56 1.05 4.54
C -1.82 0.83 -1.42
C 0.59 0.13 -1.44
H -3.16 0.77 0.12
H -1.34 -1.17 3.75
C -0.69 0.26 0.73
C 1.73 -0.70 -0.86
H 0.05 2.26 0.48
H -1.09 -1.08 -0.86
C -0.21 1.79 2.55
H 2.96 -0.63 -2.64
H 2.29 -2.78 -0.59
H 1.24 -2.49 -1.98
C -0.25 1.50 1.19
H -1.84 0.61 -2.48
N -3.14 0.54 -0.87
H -1.52 1.88 -1.31
C -0.60 0.83 3.48
H 0.57 -2.48 -0.35
C 3.03 -0.38 -1.58
C -1.08 -0.69 1.67
H -1.43 -1.66 1.33
H -3.84 1.11 -1.32
H 3.86 -0.95 -1.16
C -1.03 -0.41 3.04
H 0.47 -0.12 -2.50
C -0.76 -0.04 -0.75
H 0.88 1.19 -1.41